## Computed conformers of CC#C[C@H]1C(=O)OC[C@H]1[Si](C)(C)C (gas phase, atoms numbered as in the SMILES, hydrogens last, from a machine-learned potential, ±0.1 kcal/mol)

| conformer | shape | ΔE (kcal/mol) |
| --- | --- | --- |
| 1 | C8-C9-Si10-C11 -77° | 0.00 |
| 2 | C8-C9-Si10-C11 70° | 0.93 |